**Conformers (calculated, isolated molecules, atoms numbered as in the SMILES, hydrogens last, ±0.4 kJ/mol)**

CC/C=C\N[N+](=O)[O-]

conformer	shape	ΔE (kJ/mol)
1	C1-C2-C3-C4 -108°; C3-C4-N5-N6 -163°; C4-N5-N6-O7 163°	0.0
2	C1-C2-C3-C4 104°; C3-C4-N5-N6 -164°; C4-N5-N6-O7 -19°	0.2
3	C1-C2-C3-C4 -118°; C3-C4-N5-N6 77°; C4-N5-N6-O7 154°	7.7
4	C1-C2-C3-C4 -134°; C3-C4-N5-N6 -74°; C4-N5-N6-O7 -156°	7.9
5	C1-C2-C3-C4 7°; C3-C4-N5-N6 -166°; C4-N5-N6-O7 -17°	7.9

CCC/C=C/Br

conformer	shape	ΔE (kJ/mol)
1	C1-C2-C3-C4 65°; C2-C3-C4-C5 -119°	0.0
2	C1-C2-C3-C4 -179°; C2-C3-C4-C5 -118°	0.1
3	C1-C2-C3-C4 180°; C2-C3-C4-C5 0°	1.6
4	C1-C2-C3-C4 -64°; C2-C3-C4-C5 -114°	2.3
5	C1-C2-C3-C4 -71°; C2-C3-C4-C5 -10°	5.3